Computed reaction enthalpies from bond strengths (isolated molecules, 298.15 K, bond dissociation enthalpies in kJ/mol, from a machine-learned potential, ±3 kJ/mol)

NCc1cccc(C(=O)OC[N+](=O)[O-])c1 + Cl -> NCc1cccc(C(=O)OC(Cl)[N+](=O)[O-])c1 + [H][H]: ΔH 88 kJ/mol
  broken: C-H in NCc1cccc(C(=O)OC[N+](=O)[O-])c1 417, Cl-H in Cl 431
  formed: C-Cl in NCc1cccc(C(=O)OC(Cl)[N+](=O)[O-])c1 325, H-H in [H][H] 435

Nc1cccc(C(=O)OCCl)c1 + OO -> O + Nc1cccc(C(=O)OC(O)Cl)c1: ΔH -298 kJ/mol
  broken: H-C in Nc1cccc(C(=O)OCCl)c1 411, O-O in OO 210
  formed: H-O in O 496, C-O in Nc1cccc(C(=O)OC(O)Cl)c1 423